## Conformers of CN(C)CC(C)(C)N1C[C@@H]2NCN[C@H](NN)C[C@H]2C(NO)(NO)C1, calculated (isolated molecules, atoms numbered as in the SMILES, hydrogens last, from a machine-learned potential, ±0.4 kJ/mol)

conformer: shape | relative energy (kJ/mol)
1: C1-N2-C4-C5 -125°; N2-C4-C5-C6 64°; C4-C5-N8-C9 -175°; N13-C14-N15-N16 81°; C14-N15-N16-H48 -90° | 0.0
2: C1-N2-C4-C5 -106°; N2-C4-C5-C6 -65°; C4-C5-N8-C9 -75°; N13-C14-N15-N16 -55°; C14-N15-N16-H48 -153°; C5 on N8 equatorial; N11 on C10 equatorial; C17 on C18 equatorial; N20 on C19 equatorial; N22 on C19 axial | 1.3
3: C1-N2-C4-C5 176°; N2-C4-C5-C6 -157°; C4-C5-N8-C9 -180°; N13-C14-N15-N16 -64°; C14-N15-N16-H48 -99°; hydrogen bond O23-H···N2 1.89 Å | 7.5
4: C1-N2-C4-C5 -130°; N2-C4-C5-C6 65°; C4-C5-N8-C9 73°; N13-C14-N15-N16 79°; C14-N15-N16-H48 -91° | 9.5
5: C1-N2-C4-C5 95°; N2-C4-C5-C6 -44°; C4-C5-N8-C9 -48°; N13-C14-N15-N16 -180°; C14-N15-N16-H48 -78°; hydrogen bond N16-H···O23 2.29 Å | 11.5